# Conformers (computed, isolated molecules, atoms numbered as in the SMILES, hydrogens last, ±0.1 kcal/mol)

## C=C[C@]12C[C@H]1[C@@H](CN)[C@@](NC)(OC(F)(F)F)C2

conformer: shape | ΔE (kcal/mol)
- 1: C1-C2-C3-C4 -22°; C5-C6-C7-N8 -70°; C6-C7-N8-H27 68°; C6-C9-N10-C11 62°; C6-C9-O12-C13 164° | 0.00
- 2: C1-C2-C3-C4 -20°; C5-C6-C7-N8 71°; C6-C7-N8-H27 82°; C6-C9-N10-C11 71°; C6-C9-O12-C13 163° | 2.26
- 3: C1-C2-C3-C4 -20°; C5-C6-C7-N8 -158°; C6-C7-N8-H27 171°; C6-C9-N10-C11 176°; C6-C9-O12-C13 127°; hydrogen bond N8-H···O12 2.27 Å | 2.38
- 4: C1-C2-C3-C4 -20°; C5-C6-C7-N8 -58°; C6-C7-N8-H27 178°; C6-C9-N10-C11 -171°; C6-C9-O12-C13 -80° | 2.46
- 5: C1-C2-C3-C4 88°; C5-C6-C7-N8 -172°; C6-C7-N8-H27 -180°; C6-C9-N10-C11 -46°; C6-C9-O12-C13 163° | 3.59

## C=C[C@]12CC[C@H](C(F)F)[C@@H](F)[C@@H]1O[C@@H](C[Si](C)(C)C)C2

- 1: C1-C2-C3-C4 -22°; C5-C6-C7-F8 -59°; O13-C14-C15-Si16 -48°; C14-C15-Si16-C17 -158°; C2 on C3 axial; C20 on C3 equatorial; C7 on C6 equatorial; F11 on C10 equatorial; O13 on C12 equatorial | 0.00
- 2: C1-C2-C3-C4 -25°; C5-C6-C7-F8 -59°; O13-C14-C15-Si16 -173°; C14-C15-Si16-C17 166°; C2 on C3 axial; C20 on C3 equatorial; C7 on C6 equatorial; F11 on C10 equatorial; O13 on C12 equatorial | 0.66
- 3: C1-C2-C3-C4 -26°; C5-C6-C7-F8 -59°; O13-C14-C15-Si16 48°; C14-C15-Si16-C17 178°; C2 on C3 axial; C20 on C3 equatorial; C7 on C6 equatorial; F11 on C10 equatorial; O13 on C12 equatorial | 1.43
- 4: C1-C2-C3-C4 -23°; C5-C6-C7-F8 54°; O13-C14-C15-Si16 -172°; C14-C15-Si16-C17 -71°; C2 on C3 axial; C20 on C3 equatorial; C7 on C6 equatorial; F11 on C10 equatorial; O13 on C12 equatorial | 3.26